## Geometry and vibrations (computed, gas phase, Å, at the energy minimum)

### CC(C)(C)[C@@]1([C@@H](S)NCC(N)=O)CO[C@@H]1O, C10H20N2O3S

Vibrational wavenumbers, cm⁻¹: 37, 47, 66, 90, 98, 112, 139, 192, 205, 221, 224, 240, 255, 266, 294, 320, 334, 354, 358, 365, 412, 416, 437, 464, 496, 511, 529, 538, 576, 594, 648, 688, 703, 783, 810, 824, 865, 885, 910, 942, 949, 956, 964, 988, 994, 1004, 1014, 1042, 1061, 1081, 1096, 1124, 1151, 1165, 1200, 1217, 1252, 1266, 1272, 1277, 1296, 1301, 1326, 1361, 1374, 1386, 1408, 1410, 1413, 1440, 1479, 1486, 1491, 1492, 1494, 1514, 1518, 1524, 1537, 1547, 1634, 1766, 2696, 3031, 3033, 3040, 3048, 3063, 3091, 3094, 3099, 3105, 3108, 3109, 3115, 3118, 3125, 3128, 3495, 3515, 3576, 3712
Zero-point energy: 192.7 kcal/mol
Entropy at 298.15 K (vibrations below 60 cm^-1 counted as 60): 556.0 J/(mol K)
Rotational constants (GHz): 0.646, 0.358, 0.335

36
CC(C)(C)[C@@]1([C@@H](S)NCC(N)=O)CO[C@@H]1O C10H20N2O3S
C -0.6175 -0.6625 -1.6787
C -1.1023 -2.0387 2.7471
H -3.0418 -1.3366 2.3181
C 1.7809 1.2102 -2.2488
H -1.5856 -1.6869 -0.4595
O -1.0866 -2.3273 3.9274
H 0.0904 -0.8482 -2.4843
H 2.9956 1.9412 -0.0670
H 1.8557 -1.3508 -1.2622
H -2.6065 -0.0271 0.5196
C -1.1312 1.3282 -1.5653
H -1.9546 -0.1231 2.9872
H -1.8755 1.9023 -1.0146
H -2.0826 2.1985 1.1420
C -0.1407 0.4959 -0.7306
H 1.8887 -0.9508 0.4538
S -0.8380 1.9873 1.5857
H 2.8675 1.1990 -2.3371
H 1.8307 1.5112 1.1726
H 0.1844 -0.1105 1.3136
H 3.1936 -0.4164 -0.5961
C 2.1161 -0.5734 -0.5443
O -0.9986 -1.8957 -1.2114
H 1.4353 2.7661 -0.0028
C 1.3927 0.7477 -0.8391
C 1.9307 1.8061 0.1277
O -1.7101 0.1421 -2.1512
N -1.7876 -0.4935 0.8912
H -0.4118 -2.4966 0.8360
C -2.0312 -0.9340 2.2599
H 1.4491 2.2308 -2.4365
H -0.6771 1.9672 -2.3200
H 0.2212 -3.4361 2.1442
N -0.3228 -2.6550 1.8247
C -0.6129 0.3557 0.7359
H 1.3823 0.5736 -3.0373

### CC(C)(C)[C@@]1([C@@H](S)NCC(N)=O)CO[C@H]1O, C10H20N2O3S

Vibrational wavenumbers, cm⁻¹: 37, 42, 53, 76, 99, 122, 129, 175, 191, 204, 219, 226, 234, 261, 275, 286, 301, 304, 322, 345, 354, 376, 406, 431, 441, 464, 502, 519, 528, 607, 623, 676, 691, 718, 753, 802, 847, 885, 916, 945, 951, 957, 967, 993, 1013, 1016, 1027, 1049, 1069, 1100, 1120, 1155, 1164, 1192, 1196, 1204, 1241, 1244, 1258, 1270, 1282, 1296, 1314, 1318, 1354, 1373, 1400, 1408, 1420, 1435, 1476, 1489, 1492, 1498, 1500, 1510, 1515, 1521, 1528, 1537, 1631, 1773, 2689, 2933, 3018, 3031, 3036, 3044, 3045, 3070, 3073, 3098, 3107, 3111, 3115, 3126, 3128, 3166, 3527, 3609, 3748, 3851
Zero-point energy: 191.8 kcal/mol
Entropy at 298.15 K (vibrations below 60 cm^-1 counted as 60): 571.3 J/(mol K)
Rotational constants (GHz): 0.649, 0.334, 0.293

36
CC(C)(C)[C@@]1([C@@H](S)NCC(N)=O)CO[C@H]1O C10H20N2O3S
H -3.5276 -0.2931 -0.6094
O -2.5396 0.3425 1.8756
H -0.1625 -1.9956 -0.6815
C -0.2955 -1.1977 -1.4105
H 0.6587 1.4240 -0.6552
C -1.4922 0.8815 -2.0523
H -0.5856 0.0215 2.4872
C -2.7044 -0.9414 -0.9045
N 4.7954 -0.9402 0.5514
H 2.7275 0.5225 -0.7316
C 2.7020 0.2710 0.3416
H -1.7868 0.4091 -2.9897
H -2.2548 1.6202 -1.8036
H -3.0089 1.5270 0.2055
S 0.7041 2.5494 1.4397
N 1.3581 0.1090 0.8415
H -2.6679 -1.7752 -0.2114
C -1.0098 0.5007 0.3882
C 0.4128 1.0928 0.3575
C -2.1921 1.3518 0.9022
H -0.6106 -1.6540 -2.3499
C -1.2677 -0.2865 1.6914
O 2.8613 -2.1090 0.5131
H -1.9017 2.2810 1.3873
H -2.9270 -1.3260 -1.9010
H -0.5559 1.4078 -2.2358
H -1.1372 -2.0298 2.4845
O -1.3142 -1.6692 1.6139
C 3.4446 -1.0427 0.4976
H 0.6698 -0.7227 -1.5915
H 1.0548 -0.8388 0.6521
H 3.2148 1.0762 0.8693
H 5.3301 -1.7820 0.6635
H 0.1274 3.4657 0.6510
C -1.3648 -0.1950 -0.9656
H 5.2452 -0.0549 0.6795